## Computed proton affinities (isolated molecules, 298.15 K, ±0.6 kcal/mol)

### C=Cc1cc2c(c(F)c1CC)SCCC2

| ion formed | atom | proton affinity (kcal/mol) |
| --- | --- | --- |
| C=Cc1cc2c(c(F)c1CC)[SH+]CCC2 | S | 204.0 |

### CS(=O)(=O)c1ccnc([N+](=O)[O-])c1

| ion formed | atom | proton affinity (kcal/mol) |
| --- | --- | --- |
| CS(=O)(=O)c1cc[nH+]c([N+](=O)[O-])c1 | N | 202.0 |
| CS(=O)(=[OH+])c1ccnc([N+](=O)[O-])c1 | O | 182.4 |

### CC(C)(C)C1CCC(c2ccc(Cl)cc2)C1=O

| ion formed | atom | proton affinity (kcal/mol) |
| --- | --- | --- |
| CC(C)(C)C1CCC(c2ccc(Cl)cc2)C1=[OH+] | O | 205.8 |

### CN(C)c1ccc(C=O)nc1

| ion formed | atom | proton affinity (kcal/mol) |
| --- | --- | --- |
| CN(C)c1ccc(C=O)[nH+]c1 | N | 229.0 |
| CN(C)c1ccc(C=[OH+])nc1 | O | 221.2 |
| C[NH+](C)c1ccc(C=O)nc1 | N | 212.7 |